Bond strengths, calculated (isolated molecules, 298.15 K, some bonds left out, from a machine-learned potential, ±0.5 kcal/mol)

C=CC=C(C(=O)O)C(=O)c1ccncc1:

bond: radicals formed, bond dissociation enthalpy (kcal/mol)
C-C: C=CC=C([C]=O)C(=O)O + [c]1ccncc1, 86.7
C-C: C=CC=[C]C(=O)O + O=[C]c1ccncc1, 96.3
C-H: C=[C]C=C(C(=O)O)C(=O)c1ccncc1 + hydrogen atom ([H]), 98.0
C-C: C=CC=[C]C(=O)c1ccncc1 + O=[C]O, 99.8
C-H: C=C[C]=C(C(=O)O)C(=O)c1ccncc1 + hydrogen atom ([H]), 102.4
C-H: C=CC=C(C(=O)O)C(=O)c1c[c]ncc1 + hydrogen atom ([H]), 108.0
C-O: C=CC=C([C]=O)C(=O)c1ccncc1 + hydroxyl radical ([OH]), 109.0
O-H: C=CC=C(C([O])=O)C(=O)c1ccncc1 + hydrogen atom ([H]), 111.0
C-H: [CH]=CC=C(C(=O)O)C(=O)c1ccncc1 + hydrogen atom ([H]), 111.8
C-H: C=CC=C(C(=O)O)C(=O)c1[c]cncc1 + hydrogen atom ([H]), 114.2
C-C: vinyl radical ([CH]=C) + [CH]=C(C(=O)O)C(=O)c1ccncc1, 117.6

O=NOCCO:

N-O: [N]=O + [O]CCO, 41.1
C-O: [O]N=O + [CH2]CO, 60.6
C-C: [CH2]ON=O + [CH2]O, 85.3
C-H: O=NOC[CH]O + hydrogen atom ([H]), 95.3
C-O: [CH2]CON=O + hydroxyl radical ([OH]), 95.3
O-H: [O]CCON=O + hydrogen atom ([H]), 106.7

CCC(Cl)CC:

C-Cl: CC[CH]CC + chlorine atom ([Cl]), 86.1
C-C: ethyl radical ([CH2]C) + CC[CH]Cl, 88.1
C-C: methyl radical ([CH3]) + [CH2]C(Cl)CC, 89.7
C-H: CC[C](Cl)CC + hydrogen atom ([H]), 96.9
C-H: C[CH]C(Cl)CC + hydrogen atom ([H]), 97.8
C-H: [CH2]CC(Cl)CC + hydrogen atom ([H]), 101.7

Nc1ccc(C(CF)C(=O)O)cc1:

C-C: Nc1ccc([CH]C(=O)O)cc1 + [CH2]F, 74.6
C-C: Nc1ccc([CH]CF)cc1 + O=[C]O, 79.5
C-H: Nc1ccc([C](CF)C(=O)O)cc1 + hydrogen atom ([H]), 85.4
N-H: [NH]c1ccc(C(CF)C(=O)O)cc1 + hydrogen atom ([H]), 91.6
C-C: Nc1cc[c]cc1 + O=C(O)[CH]CF, 98.6
C-H: Nc1ccc(C([CH]F)C(=O)O)cc1 + hydrogen atom ([H]), 101.3
C-N: amino radical ([NH2]) + O=C(O)C(CF)c1cc[c]cc1, 104.8
C-O: Nc1ccc(C([C]=O)CF)cc1 + hydroxyl radical ([OH]), 109.9
O-H: Nc1ccc(C(CF)C([O])=O)cc1 + hydrogen atom ([H]), 110.3
C-H: Nc1c[c]c(C(CF)C(=O)O)cc1 + hydrogen atom ([H]), 112.8
C-H: Nc1[c]cc(C(CF)C(=O)O)cc1 + hydrogen atom ([H]), 113.4
C-F: [CH2]C(C(=O)O)c1ccc(N)cc1 + fluorine atom ([F]), 113.5

C=Cc1ncns1:

C-H: C=[C]c1ncns1 + hydrogen atom ([H]), 104.9
C-H: [CH]=Cc1ncns1 + hydrogen atom ([H]), 111.6
C-H: C=Cc1n[c]ns1 + hydrogen atom ([H]), 113.5
C-C: vinyl radical ([CH]=C) + [c]1ncns1, 118.1

C=CC(OCC=CCl)C(C)=O:

C-C: C=C[CH]OCC=CCl + acetyl radical (C[C]=O), 64.3
C-O: C=C[CH]C(C)=O + [O]CC=CCl, 66.3
C-O: C=CC([O])C(C)=O + [CH2]C=CCl, 67.8
C-H: C=C[C](OCC=CCl)C(C)=O + hydrogen atom ([H]), 77.9
C-H: C=CC(O[CH]C=CCl)C(C)=O + hydrogen atom ([H]), 79.8
C-C: C=CC([C]=O)OCC=CCl + methyl radical ([CH3]), 85.3
C-C: vinyl radical ([CH]=C) + CC(=O)[CH]OCC=CCl, 85.9
C-Cl: [CH]=CCOC(C=C)C(C)=O + chlorine atom ([Cl]), 95.6
C-H: [CH2]C(=O)C(C=C)OCC=CCl + hydrogen atom ([H]), 96.1
C-C: [CH2]OC(C=C)C(C)=O + [CH]=CCl, 98.7
C-H: C=CC(OCC=[C]Cl)C(C)=O + hydrogen atom ([H]), 109.0
C-H: C=[C]C(OCC=CCl)C(C)=O + hydrogen atom ([H]), 109.9
C-H: C=CC(OC[C]=CCl)C(C)=O + hydrogen atom ([H]), 110.1
C-H: [CH]=CC(OCC=CCl)C(C)=O + hydrogen atom ([H]), 111.8